Tautomeric equilibria, computed (isolated molecules, 298.15 K, ±0.011 to 0.03 eV)

tautomer A	tautomer B	ΔH (A to B) (eV)	ΔG (A to B) (eV)	B at equilibrium (%)
C#CCOC(=O)C(N)C(=O)OC	C#CCOC(O)C(=N)C(=O)OC	0.832	0.857	<1
C#CCOC(=O)C(N)C(=O)OC	C#CCOC(=O)C(N)=C(O)OC	0.493	0.518	<1
C#CCOC(=O)C(N)C(=O)OC	C#CCOC(O)=C(N)C(=O)OC	0.496	0.542	<1
C#CCOC(=O)C(N)C(=O)OC	C#CCOC(=O)C(=N)C(O)OC	0.872	0.885	<1
CC(=O)c1cc(CN)ccc1Cl	C=C(O)c1cc(CN)ccc1Cl	0.486	0.488	<1
CSC(=O)C(N)=O	CSC(=O)C(=N)O	0.523	0.548	<1
CC(C)C=O	CC(C)=CO	0.323	0.310	<1
Oc1nnon1	O=c1nno[nH]1	0.377	0.368	<1
CCCC(=O)C(=O)COc1ccccc1	C=CCC(=O)C(O)COc1ccccc1	0.353	0.372	<1
CCCC(=O)C(=O)COc1ccccc1	CC=CC(O)C(=O)COc1ccccc1	0.357	0.356	<1
CCCC(=O)C(=O)COc1ccccc1	CC=CC(=O)C(O)COc1ccccc1	0.193	0.198	<1
CCCC(=O)C(=O)COc1ccccc1	CC=CC(O)=C(O)COc1ccccc1	0.586	0.582	<1